# Acidities, computed (isolated molecules, 298.15 K, machine-learned potential, ±0.5 kcal/mol)

## NC1=CC2CCC1C2

{"ion_formed": "[NH-]C1=CC2CCC1C2", "atom": "N", "deprotonation_enthalpy_kcal_per_mol": 370.7}

## OC1=CC2CCC1C2

{"ion_formed": "[O-]C1=CC2CCC1C2", "atom": "O", "deprotonation_enthalpy_kcal_per_mol": 353.3}